# Calculated conformers of C=C(C)/C=C\C(C)=O (gas phase, atoms numbered as in the SMILES, hydrogens last, ±0.004 eV)

conformer	shape	energy above the lowest (eV)
1	C1-C2-C4-C5 172°; C4-C5-C6-C7 144°	0.000
2	C1-C2-C4-C5 53°; C4-C5-C6-C7 30°	0.036
3	C1-C2-C4-C5 -95°; C4-C5-C6-C7 162°	0.073